Isomers of C10H11FO2S (computed, isolated molecules, 298.15 K, from a machine-learned potential, ±0.2 kcal/mol)

isomer	enthalpy above the lowest of these (kcal/mol)
C[S@@](=O)C[C@@H](C=O)c1ccc(F)cc1	0.0
C[S@@](=O)C[C@H](C=O)c1ccc(F)cc1	0.8